## Reaction energies (computed, isolated molecules, 298.15 K, from a machine-learned potential, ±0.7 kcal/mol)

| reaction | reaction enthalpy (kcal/mol) | Gibbs energy of reaction (kcal/mol) |
| --- | --- | --- |
| CS(=O)(=O)C(C#N)CC=O + OO (hydrogen peroxide) → CS(=O)(=O)C(C#N)CC(=O)O + O (water) | -88.1 | -86.7 |
| CS(=O)(=O)C(C#N)CC=O + [H][H] (hydrogen) → CS(=O)(=O)C(C#N)CCO | -18.4 | -8.6 |
| CS(=O)(=O)CC(C#N)C1CCC1 + O (water) → CS(=O)(=O)CC(C(N)=O)C1CCC1 | -20.2 | -8.7 |
| CS(=O)(=O)CC(C#N)C1CCC1 + C (methane) → C#N (hydrogen cyanide) + CC(CS(C)(=O)=O)C1CCC1 | 8.4 | 8.1 |
| CS(=O)(=O)CC(C#N)c1cccs1 + C (methane) → CC(C#N)c1cccs1 + CS(C)(=O)=O (dimethyl sulfone) | 1.8 | -0.6 |
| CS(=O)(=O)CC(C#N)c1cccs1 + ClCl (chlorine) → CS(=O)(=O)C(Cl)C(C#N)c1cccs1 + Cl (hydrogen chloride) | -23.9 | -23.4 |
| CS(=O)CC(C#N)c1ccc(N)cc1 + O[N+](=O)[O-] (nitric acid) → CS(=O)CC(C#N)c1ccc(N)c([N+](=O)[O-])c1 + O (water) | -31.0 | -29.2 |
| CS(=O)CC(C#N)c1ccc(N)cc1 + ClCl (chlorine) → N#CC(CS(=O)CCl)c1ccc(N)cc1 + Cl (hydrogen chloride) | -25.1 | -24.0 |